Computed conformers (gas phase, atoms numbered as in the SMILES, hydrogens last, ±0.4 kJ/mol):

NC[C@@H]1CC[C@@H](c2ccc(Cl)cc2)CC1:

conformer: shape | ΔE (kJ/mol)
1: H16-N1-C2-C3 69°; N1-C2-C3-C4 -175°; C5-C6-C7-C8 62°; C2 on C3 equatorial; C7 on C6 equatorial | 0.00
2: H16-N1-C2-C3 -56°; N1-C2-C3-C4 -63°; C5-C6-C7-C8 -118°; C2 on C3 equatorial; C7 on C6 equatorial | 0.28
3: H16-N1-C2-C3 76°; N1-C2-C3-C4 63°; C5-C6-C7-C8 -119°; C2 on C3 equatorial; C7 on C6 equatorial | 1.91
4: H16-N1-C2-C3 -59°; N1-C2-C3-C4 62°; C5-C6-C7-C8 62°; C2 on C3 equatorial; C7 on C6 equatorial | 2.64
5: H16-N1-C2-C3 -67°; N1-C2-C3-C4 -65°; C5-C6-C7-C8 -126° | 27.26

NC[C@@H]1CC[C@H](c2ccccc2)CC1:

1: H15-N1-C2-C3 177°; N1-C2-C3-C4 -61°; C5-C6-C7-C8 119°; C2 on C3 axial; C7 on C6 equatorial | 0.00
2: H15-N1-C2-C3 52°; N1-C2-C3-C4 -174°; C5-C6-C7-C8 -62°; C2 on C3 axial; C7 on C6 equatorial | 0.91
3: H15-N1-C2-C3 60°; N1-C2-C3-C4 -63°; C5-C6-C7-C8 -179°; C2 on C3 equatorial; C7 on C6 axial | 5.06
4: H15-N1-C2-C3 -70°; N1-C2-C3-C4 -64°; C5-C6-C7-C8 2°; C2 on C3 equatorial; C7 on C6 axial | 5.07
5: H15-N1-C2-C3 58°; N1-C2-C3-C4 63°; C5-C6-C7-C8 5°; C2 on C3 equatorial; C7 on C6 axial | 6.57

Nc1ccc([C@@H]2CC[C@@H](C3CCC3)CC2)cc1:

1: H18-N1-C2-C3 -27°; C4-C5-C6-C7 -117°; C8-C9-C10-C11 -169°; C5 on C6 equatorial; C10 on C9 equatorial | 0.00
2: H18-N1-C2-C3 -155°; C4-C5-C6-C7 -116°; C8-C9-C10-C11 74°; C5 on C6 equatorial; C10 on C9 equatorial | 3.96
3: H18-N1-C2-C3 155°; C4-C5-C6-C7 -117°; C8-C9-C10-C11 -170°; C5 on C6 axial; C10 on C9 axial | 16.79
4: H18-N1-C2-C3 -156°; C4-C5-C6-C7 35°; C8-C9-C10-C11 -174° | 24.12
5: H18-N1-C2-C3 156°; C4-C5-C6-C7 67°; C8-C9-C10-C11 -167° | 25.55

Nc1ccc([C@@H]2CC[C@H](C=O)CC2)cc1:

1: H16-N1-C2-C3 27°; C4-C5-C6-C7 -123°; C8-C9-C10-O11 6°; C5 on C6 equatorial; C10 on C9 axial | 0.00
2: H16-N1-C2-C3 -28°; C4-C5-C6-C7 -123°; C8-C9-C10-O11 130°; C5 on C6 equatorial; C10 on C9 axial | 10.38
3: H16-N1-C2-C3 -157°; C4-C5-C6-C7 55°; C8-C9-C10-O11 -7° | 23.67
4: H16-N1-C2-C3 28°; C4-C5-C6-C7 68°; C8-C9-C10-O11 -117° | 25.33
5: H16-N1-C2-C3 -155°; C4-C5-C6-C7 -119°; C8-C9-C10-O11 0° | 26.12

Nc1ccc([C@@H]2CC[C@@H](N)CC2)cc1:

1: H15-N1-C2-C3 -28°; C4-C5-C6-C7 -116°; C8-C9-N10-H25 -61°; C5 on C6 equatorial; N10 on C9 equatorial | 0.00
2: H15-N1-C2-C3 -156°; C4-C5-C6-C7 60°; C8-C9-N10-H25 -61° | 28.02
3: H15-N1-C2-C3 27°; C4-C5-C6-C7 -107°; C8-C9-N10-H25 -52° | 28.19
4: H15-N1-C2-C3 -28°; C4-C5-C6-C7 -120°; C8-C9-N10-H25 -57° | 30.39
5: H15-N1-C2-C3 26°; C4-C5-C6-C7 -124°; C8-C9-N10-H25 179° | 32.76

Nc1ccc([C@@H]2CC[C@H](OC(F)(F)F)CC2)cc1:

1: H19-N1-C2-C3 -156°; C4-C5-C6-C7 -115°; C8-C9-O10-C11 139°; C9-O10-C11-F12 -64° | 0.00
2: H19-N1-C2-C3 156°; C4-C5-C6-C7 -116°; C8-C9-O10-C11 138°; C9-O10-C11-F12 -64° | 0.45
3: H19-N1-C2-C3 -27°; C4-C5-C6-C7 83°; C8-C9-O10-C11 99°; C9-O10-C11-F12 63° | 0.51
4: H19-N1-C2-C3 -156°; C4-C5-C6-C7 64°; C8-C9-O10-C11 143°; C9-O10-C11-F12 56° | 1.65
5: H19-N1-C2-C3 27°; C4-C5-C6-C7 62°; C8-C9-O10-C11 -28°; C9-O10-C11-F12 -65°; C5 on C6 equatorial; O10 on C9 axial | 1.72